**Conformers of CS[C@@H]1CCC(=O)[C@@H](C(N)=O)C1, computed (gas phase, atoms numbered as in the SMILES, hydrogens last, from a machine-learned potential, ±0.4 kJ/mol)**

conformer	shape	ΔE (kJ/mol)
1	C1-S2-C3-C4 175°; C6-C8-C9-N10 1°; C8-C9-N10-H22 -180°; hydrogen bond N10-H···O7 1.92 Å	0.00
2	C1-S2-C3-C4 -169°; C6-C8-C9-N10 -52°; C8-C9-N10-H22 -178°	2.56
3	C1-S2-C3-C4 -66°; C6-C8-C9-N10 -2°; C8-C9-N10-H22 180°; hydrogen bond N10-H···O7 1.90 Å	5.33
4	C1-S2-C3-C4 60°; C6-C8-C9-N10 -56°; C8-C9-N10-H22 4°	8.28
5	C1-S2-C3-C4 -72°; C6-C8-C9-N10 -54°; C8-C9-N10-H22 175°; hydrogen bond N10-H···O7 2.18 Å	8.38